Computed reaction enthalpies from bond strengths (isolated molecules, 298.15 K, bond dissociation enthalpies in kJ/mol, ±2 kJ/mol)

CC(CCCO)C1CC1 + chlorine (ClCl) → CC(CCl)C1CC1 + OCCCl
Broken: C-C in CC(CCCO)C1CC1 371.7, Cl-Cl in chlorine (ClCl) 242.0
Formed: C-Cl in CC(CCl)C1CC1 358.0, C-Cl in OCCCl 360.0
ΔH = 613.7 - 718.0 = -104.3 kJ/mol

CC(CCCO)N(C)C + water (O) → CC(CCO)N(C)C + methanol (CO)
Broken: C-C in CC(CCCO)N(C)C 372.9, O-H in water (O) 496.4
Formed: C-O in CC(CCO)N(C)C 407.8, C-H in methanol (CO) 401.6
ΔH = 869.3 - 809.4 = 59.9 kJ/mol

CC(CCCl)N(C)C + hydrogen chloride (Cl) → CC(CCl)N(C)C + chloromethane (CCl)
Broken: C-C in CC(CCCl)N(C)C 374.0, Cl-H in hydrogen chloride (Cl) 431.1
Formed: C-Cl in CC(CCl)N(C)C 353.0, C-H in chloromethane (CCl) 414.8
ΔH = 805.1 - 767.8 = 37.3 kJ/mol

CC(CCCl)[N+](=O)[O-] + methane (C) → CC(C)[N+](=O)[O-] + chloroethane (CCCl)
Broken: C-C in CC(CCCl)[N+](=O)[O-] 361.1, C-H in methane (C) 438.0
Formed: C-C in CC(C)[N+](=O)[O-] 365.0, C-H in chloroethane (CCCl) 424.7
ΔH = 799.1 - 789.7 = 9.4 kJ/mol

CC(CCF)C(=O)O + hydrogen peroxide (OO) → O=C(O)C(CO)CCF + water (O)
Broken: C-H in CC(CCF)C(=O)O 428.0, O-O in hydrogen peroxide (OO) 209.5
Formed: C-O in O=C(O)C(CO)CCF 395.8, H-O in water (O) 496.4
ΔH = 637.5 - 892.2 = -254.7 kJ/mol

CC(CCF)[N+](=O)[O-] + hydrogen ([H][H]) → CCF + CC[N+](=O)[O-]
Broken: C-C in CC(CCF)[N+](=O)[O-] 365.9, H-H in hydrogen ([H][H]) 435.4
Formed: C-H in CCF 430.6, C-H in CC[N+](=O)[O-] 400.5
ΔH = 801.3 - 831.1 = -29.8 kJ/mol